**Computed geometry and vibrations (gas phase, Å, at the energy minimum)**

**O=[N+]([O-])[C@@H]1C[C@H]2CCCC[C@H]2CCN1, C10H18N2O2**

32
O=[N+]([O-])[C@@H]1C[C@H]2CCCC[C@H]2CCN1
O 0.5502 2.4418 2.4987
N -0.3427 2.5915 1.6897
O -1.4928 2.9150 1.9533
C -0.0586 2.3312 0.1657
C -0.8516 1.0757 -0.1828
C -0.5832 -0.1554 0.6933
C -1.7713 -1.1223 0.6319
C -1.8846 -1.8249 -0.7165
C -0.5950 -2.5730 -1.0338
C 0.6024 -1.6292 -0.9973
C 0.7119 -0.9042 0.3465
C 1.9677 -0.0365 0.4396
C 2.0425 1.1365 -0.5323
N 1.3134 2.3126 -0.0938
H -0.5457 3.2004 -0.2734
H -0.6663 0.8645 -1.2371
H -1.9049 1.3392 -0.0930
H -0.4997 0.1846 1.7293
H -1.6398 -1.8802 1.4095
H -2.6916 -0.5842 0.8675
H -2.7315 -2.5121 -0.7074
H -2.0851 -1.0928 -1.5043
H -0.6622 -3.0602 -2.0076
H -0.4511 -3.3636 -0.2911
H 0.5076 -0.9103 -1.8156
H 1.5272 -2.1815 -1.1805
H 0.8192 -1.6839 1.1097
H 2.8292 -0.6807 0.2459
H 2.0757 0.3569 1.4522
H 1.7395 0.8127 -1.5348
H 3.0826 1.4501 -0.6109
H 1.6886 3.1822 -0.4210

Harmonic vibrations (cm^-1): 44, 62, 98, 128, 160, 178, 253, 283, 302, 318, 325, 362, 377, 411, 425, 459, 502, 572, 592, 629, 658, 748, 799, 823, 840, 852, 862, 880, 915, 935, 959, 981, 996, 1015, 1032, 1064, 1081, 1095, 1111, 1132, 1153, 1172, 1196, 1222, 1264, 1275, 1282, 1291, 1311, 1324, 1331, 1340, 1352, 1371, 1378, 1384, 1387, 1391, 1394, 1396, 1417, 1432, 1438, 1478, 1479, 1492, 1497, 1498, 1510, 1521, 1539, 1615, 2991, 2999, 3018, 3021, 3025, 3026, 3030, 3040, 3059, 3066, 3072, 3076, 3082, 3084, 3087, 3088, 3107, 3660
Zero-point energy: 178.6 kcal/mol
Entropy at 298.15 K (vibrations below 60 cm^-1 counted as 60): 463.8 J/(mol K)
Rotational constants (GHz): 1.131, 0.549, 0.438

**C#Cc1cc(C)cc(C(=O)O)c1, C10H8O2**

20
C#Cc1cc(C)cc(C(=O)O)c1
C -3.9071 1.0011 0.5185
C -2.7414 0.7231 0.3755
C -1.3595 0.3921 0.2066
C -0.3687 1.2052 0.7644
C 0.9834 0.9061 0.6125
C 2.0349 1.7737 1.2438
C 1.3349 -0.2260 -0.1158
C 0.3556 -1.0439 -0.6757
C 0.8028 -2.2356 -1.4387
O 1.9538 -2.5523 -1.6033
O -0.2217 -2.9522 -1.9435
C -0.9929 -0.7429 -0.5191
H -4.9327 1.2433 0.6449
H -0.6666 2.0835 1.3214
H 2.2568 1.4330 2.2556
H 1.7029 2.8081 1.3071
H 2.9604 1.7432 0.6729
H 2.3733 -0.4908 -0.2613
H 0.1823 -3.6938 -2.4105
H -1.7505 -1.3748 -0.9555

Harmonic vibrations (cm^-1): 14, 52, 110, 114, 168, 187, 216, 321, 364, 381, 438, 474, 487, 537, 574, 584, 611, 629, 663, 669, 697, 785, 903, 914, 931, 950, 958, 1015, 1028, 1068, 1131, 1181, 1190, 1287, 1297, 1336, 1396, 1421, 1457, 1476, 1498, 1513, 1643, 1649, 1799, 2168, 3043, 3112, 3134, 3186, 3197, 3228, 3463, 3780
Zero-point energy: 95.0 kcal/mol
Entropy at 298.15 K (vibrations below 60 cm^-1 counted as 60): 438.4 J/(mol K)
Rotational constants (GHz): 1.215, 0.730, 0.457

**O=C(O/C=C\C1CCNCC1)c1cccc2nnccc12, C16H17N3O2**

38
O=C(O/C=C\C1CCNCC1)c1cccc2nnccc12
O -0.1113 2.6660 1.7487
C 0.2743 1.7314 1.0943
O -0.5622 0.8372 0.5117
C -1.9172 1.0112 0.7360
C -2.8401 0.2473 0.1572
C -2.7299 -0.9031 -0.7985
C -3.4958 -2.1105 -0.2417
C -3.4688 -3.2671 -1.2267
N -2.0857 -3.6225 -1.5146
C -1.3805 -2.5162 -2.1480
C -1.3191 -1.3350 -1.1917
C 1.6959 1.3943 0.8202
C 2.0091 0.1981 0.2143
C 3.3465 -0.1771 -0.0394
C 4.3703 0.6551 0.3146
C 4.0855 1.8973 0.9334
N 5.1704 2.6642 1.2472
N 5.0058 3.8213 1.8138
C 3.7480 4.2551 2.0833
C 2.6068 3.5482 1.8055
C 2.7508 2.2870 1.1967
H -2.1558 1.8136 1.4148
H -3.8536 0.5062 0.4433
H -3.2477 -0.5979 -1.7180
H -3.0316 -2.4258 0.6953
H -4.5284 -1.8294 -0.0258
H -4.0153 -2.9695 -2.1363
H -3.9739 -4.1353 -0.8050
H -2.0557 -4.4375 -2.1111
H -0.3735 -2.8456 -2.4026
H -1.8718 -2.1939 -3.0805
H -0.7808 -0.5087 -1.6566
H -0.7703 -1.6364 -0.2973
H 1.2102 -0.4707 -0.0664
H 3.5477 -1.1279 -0.5104
H 5.4074 0.4064 0.1424
H 3.7055 5.2283 2.5496
H 1.6347 3.9418 2.0483

Harmonic vibrations (cm^-1): 8, 25, 37, 49, 74, 106, 134, 152, 176, 204, 221, 263, 280, 319, 341, 374, 388, 404, 428, 464, 465, 475, 514, 540, 554, 568, 582, 657, 673, 721, 762, 768, 782, 794, 806, 831, 833, 847, 855, 873, 901, 913, 940, 964, 967, 974, 1000, 1008, 1012, 1020, 1042, 1069, 1074, 1088, 1096, 1122, 1136, 1158, 1174, 1185, 1188, 1195, 1229, 1234, 1272, 1284, 1292, 1294, 1309, 1325, 1330, 1342, 1358, 1376, 1411, 1414, 1421, 1431, 1437, 1477, 1480, 1488, 1493, 1505, 1513, 1528, 1582, 1626, 1655, 1728, 1780, 2929, 2930, 2978, 3035, 3043, 3081, 3084, 3087, 3100, 3153, 3200, 3207, 3215, 3227, 3240, 3254, 3540
Zero-point energy: 195.1 kcal/mol
Entropy at 298.15 K (vibrations below 60 cm^-1 counted as 60): 561.7 J/(mol K)
Rotational constants (GHz): 0.779, 0.138, 0.119

**CO[C@@H]1CCC[C@@H]1S(C)(=O)=O, C7H14O3S**

25
CO[C@@H]1CCC[C@@H]1S(C)(=O)=O
C 0.1061 2.6115 0.5767
O 0.1619 1.3136 0.0221
C -0.3444 0.3238 0.9016
C 0.7113 -0.1127 1.9161
C 1.6761 -1.0087 1.1124
C 0.8849 -1.4878 -0.1304
C -0.5337 -0.9624 0.1086
S -1.6115 -0.8807 -1.3058
C -0.7615 0.0063 -2.5733
O -1.7808 -2.2307 -1.7662
O -2.7590 -0.1090 -0.9186
H -0.9224 2.8791 0.8310
H 0.4804 3.2969 -0.1783
H 0.7276 2.6973 1.4709
H -1.2772 0.6709 1.3518
H 0.2221 -0.6808 2.7083
H 1.2080 0.7359 2.3822
H 2.0250 -1.8464 1.7123
H 2.5528 -0.4448 0.8026
H 0.8909 -2.5669 -0.2551
H 1.3033 -1.0451 -1.0319
H -1.0900 -1.6619 0.7393
H 0.0943 -0.5699 -2.9103
H -0.4716 0.9785 -2.1916
H -1.4924 0.0942 -3.3745

Harmonic vibrations (cm^-1): 42, 46, 87, 126, 137, 188, 195, 216, 246, 297, 317, 344, 380, 450, 492, 545, 632, 694, 733, 797, 846, 875, 904, 952, 956, 978, 983, 1008, 1035, 1058, 1122, 1144, 1169, 1181, 1186, 1221, 1234, 1254, 1282, 1300, 1317, 1329, 1342, 1348, 1363, 1367, 1400, 1456, 1472, 1481, 1489, 1496, 1505, 1517, 1520, 3010, 3051, 3053, 3065, 3069, 3074, 3076, 3086, 3109, 3123, 3140, 3142, 3170, 3201
Zero-point energy: 133.6 kcal/mol
Entropy at 298.15 K (vibrations below 60 cm^-1 counted as 60): 454.3 J/(mol K)
Rotational constants (GHz): 1.460, 0.804, 0.643

**CC(=O)C1=C[C@@H](CCO)C1, C8H12O2**

22
CC(=O)C1=C[C@@H](CCO)C1
C 2.0221 -1.3821 2.4641
C 1.6231 -1.9260 1.1160
O 2.1330 -2.9235 0.6401
C 0.5782 -1.1975 0.3838
C -0.1523 -0.0974 0.6487
C -0.9140 -0.1653 -0.6593
C -0.7435 0.9896 -1.6311
C -1.5021 2.2350 -1.2291
O -0.9877 2.6907 0.0182
C -0.0578 -1.4412 -0.9657
H 2.4042 -0.3670 2.3566
H 2.7826 -2.0188 2.9042
H 1.1520 -1.3345 3.1189
H -0.1935 0.6036 1.4689
H -1.9758 -0.3894 -0.5267
H -1.0977 0.6791 -2.6175
H 0.3179 1.2310 -1.7262
H -1.3825 3.0054 -1.9951
H -2.5689 2.0060 -1.1389
H -1.4345 3.5054 0.2506
H -0.6162 -2.3704 -1.0632
H 0.6134 -1.3326 -1.8173

Harmonic vibrations (cm^-1): 42, 57, 79, 92, 131, 163, 229, 266, 282, 311, 364, 449, 504, 536, 598, 633, 780, 845, 884, 928, 937, 958, 968, 989, 1039, 1047, 1086, 1107, 1128, 1172, 1176, 1206, 1234, 1243, 1267, 1313, 1342, 1356, 1396, 1407, 1456, 1476, 1477, 1481, 1483, 1527, 1638, 1733, 3003, 3028, 3038, 3047, 3050, 3064, 3081, 3118, 3120, 3164, 3218, 3859
Zero-point energy: 116.7 kcal/mol
Entropy at 298.15 K (vibrations below 60 cm^-1 counted as 60): 439.1 J/(mol K)
Rotational constants (GHz): 2.927, 0.655, 0.561

**O[C@@H]1C[C@@H]1c1ccc(Cl)cc1, C9H9ClO**

20
O[C@@H]1C[C@@H]1c1ccc(Cl)cc1
O -0.6291 -2.1020 1.5114
C -1.0517 -0.8792 2.0297
C -2.1676 -0.2162 1.3087
C -0.7850 0.3956 1.2507
C 0.0418 0.3963 0.0205
C -0.1226 -0.5275 -1.0154
C 0.6908 -0.4932 -2.1417
C 1.6807 0.4740 -2.2411
Cl 2.6933 0.5216 -3.6457
C 1.8663 1.4060 -1.2307
C 1.0478 1.3569 -0.1094
H 0.3311 -2.1169 1.5161
H -1.0202 -0.8066 3.1096
H -2.5134 -0.7184 0.4177
H -2.9260 0.2989 1.8773
H -0.6402 1.2710 1.8694
H -0.8841 -1.2895 -0.9456
H 0.5590 -1.2109 -2.9377
H 2.6380 2.1557 -1.3225
H 1.1911 2.0845 0.6788

Harmonic vibrations (cm^-1): 49, 84, 143, 183, 259, 276, 329, 347, 387, 418, 461, 506, 572, 639, 665, 736, 777, 790, 837, 844, 866, 945, 963, 980, 1017, 1034, 1059, 1062, 1122, 1127, 1135, 1182, 1204, 1212, 1249, 1308, 1312, 1335, 1402, 1420, 1445, 1498, 1537, 1617, 1648, 3141, 3152, 3165, 3178, 3203, 3212, 3218, 3247, 3821
Zero-point energy: 99.1 kcal/mol
Entropy at 298.15 K (vibrations below 60 cm^-1 counted as 60): 409.8 J/(mol K)
Rotational constants (GHz): 2.835, 0.453, 0.421